Effects of one substituent, calculated (isolated molecules, 298.15 K, machine-learned potential, ±0.5 kcal/mol)

**Addition of methanol to the carbonyl group with CO**

substituent,molecule,product,reaction enthalpy (kcal/mol)
methoxycarbonyl,COC(=O)CC(=O)c1cccc(N)c1,COC(=O)CC(O)(OC)c1cccc(N)c1,-11.7
fluoro,Nc1cccc(C(=O)CF)c1,COC(O)(CF)c1cccc(N)c1,-11.7
dimethylamino,CN(C)CC(=O)c1cccc(N)c1,COC(O)(CN(C)C)c1cccc(N)c1,-11.4
chloro,Nc1cccc(C(=O)CCl)c1,COC(O)(CCl)c1cccc(N)c1,-11.0
carboxy,Nc1cccc(C(=O)CC(=O)O)c1,COC(O)(CC(=O)O)c1cccc(N)c1,-10.9
bromo,Nc1cccc(C(=O)CBr)c1,COC(O)(CBr)c1cccc(N)c1,-10.5
carbamoyl,NC(=O)CC(=O)c1cccc(N)c1,COC(O)(CC(N)=O)c1cccc(N)c1,-10.4
ethynyl,C#CCC(=O)c1cccc(N)c1,C#CCC(O)(OC)c1cccc(N)c1,-9.6
phenyl,Nc1cccc(C(=O)Cc2ccccc2)c1,COC(O)(Cc1ccccc1)c1cccc(N)c1,-8.9
methylthio,CSCC(=O)c1cccc(N)c1,COC(O)(CSC)c1cccc(N)c1,-7.4
methyl,CCC(=O)c1cccc(N)c1,CCC(O)(OC)c1cccc(N)c1,-7.0
ethyl,CCCC(=O)c1cccc(N)c1,CCCC(O)(OC)c1cccc(N)c1,-6.9

**Bond dissociation enthalpy**

substituent,molecule,product,bond dissociation enthalpy (kcal/mol)
bromo,SCCCCBr,SCC[CH]CBr + [H],96.3
acetyl,CC(=O)CCCCS,CC(=O)C[CH]CCS + [H],98.2
chloro,SCCCCCl,SCC[CH]CCl + [H],98.4
H,CCCCS,C[CH]CCS + [H],98.7
hydroxymethyl,OCCCCCS,OCC[CH]CCS + [H],98.9
aminomethyl,NCCCCCS,NCC[CH]CCS + [H],98.9
benzyl,SCCCCCc1ccccc1,SCC[CH]CCc1ccccc1 + [H],99.0
amino,NCCCCS,NC[CH]CCS + [H],99.0
formyl,O=CCCCCS,O=CC[CH]CCS + [H],99.2
methoxy,COCCCCS,COC[CH]CCS + [H],99.5
fluoro,FCCCCS,FC[CH]CCS + [H],100.2
cyano,N#CCCCCS,N#CC[CH]CCS + [H],100.5

**Deprotonation enthalpy**

substituent,molecule,product,deprotonation enthalpy (kcal/mol)
hydroxymethyl,NCC(N)C(=O)NCCO,[NH-]C(CN)C(=O)NCCO,369.2
fluoro,NCC(N)C(=O)NCF,[NH-]C(CN)C(=O)NCF,369.9
trifluoromethyl,NCC(N)C(=O)NCC(F)(F)F,[NH-]C(CN)C(=O)NCC(F)(F)F,369.9
hydroxy,NCC(N)C(=O)NCO,[NH-]C(CN)C(=O)NCO,371.1
methylthio,CSCNC(=O)C(N)CN,CSCNC(=O)C([NH-])CN,371.6
aminomethyl,NCCNC(=O)C(N)CN,[NH-]C(CN)C(=O)NCCN,372.9
tert-butyl,CC(C)(C)CNC(=O)C(N)CN,CC(C)(C)CNC(=O)C([NH-])CN,375.3
vinyl,C=CCNC(=O)C(N)CN,C=CCNC(=O)C([NH-])CN,375.7
dimethylamino,CN(C)CNC(=O)C(N)CN,CN(C)CNC(=O)C([NH-])CN,375.8
H,CNC(=O)C(N)CN,CNC(=O)C([NH-])CN,375.9
ethyl,CCCNC(=O)C(N)CN,CCCNC(=O)C([NH-])CN,376.7
methyl,CCNC(=O)C(N)CN,CCNC(=O)C([NH-])CN,377.8